Effects of one substituent, calculated (gas phase, 298.15 K, machine-learned potential, ±0.5 kcal/mol)

Bond dissociation enthalpy

substituent: molecule, product, bond dissociation enthalpy (kcal/mol)
amino: NCCC(Cl)CN, [CH2]N + [CH2]C(Cl)CN, 82.7
carbamoyl: NCC(Cl)CCC(N)=O, [CH2]C(Cl)CN + [CH2]C(N)=O, 87.7
ethyl: CCCCC(Cl)CN, [CH2]CC + [CH2]C(Cl)CN, 89.0
allyl: C=CCCCC(Cl)CN, [CH2]CC=C + [CH2]C(Cl)CN, 89.1
H: CCC(Cl)CN, [CH3] + [CH2]C(Cl)CN, 89.6
hydroxymethyl: NCC(Cl)CCCO, [CH2]C(Cl)CN + [CH2]CO, 90.3
cyanomethyl: N#CCCCC(Cl)CN, [CH2]CC#N + [CH2]C(Cl)CN, 90.7

substituent: molecule, product, bond dissociation enthalpy (kcal/mol)
vinyl: C=CC(C)CCc1ccccc1, C=C[C](C)CCc1ccccc1 + [H], 83.6
ethynyl: C#CC(C)CCc1ccccc1, C#C[C](C)CCc1ccccc1 + [H], 87.0
acetyl: CC(=O)C(C)CCc1ccccc1, C[C](CCc1ccccc1)C(C)=O + [H], 88.2
carboxy: CC(CCc1ccccc1)C(=O)O, C[C](CCc1ccccc1)C(=O)O + [H], 90.8
methylthio: CSC(C)CCc1ccccc1, CS[C](C)CCc1ccccc1 + [H], 92.5
phosphono: CC(CCc1ccccc1)P(=O)(O)O, C[C](CCc1ccccc1)P(=O)(O)O + [H], 93.3
mercapto: CC(S)CCc1ccccc1, C[C](S)CCc1ccccc1 + [H], 93.6
hydroxy: CC(O)CCc1ccccc1, C[C](O)CCc1ccccc1 + [H], 94.0
cyclopropyl: CC(CCc1ccccc1)C1CC1, C[C](CCc1ccccc1)C1CC1 + [H], 95.0
hydroxymethyl: CC(CO)CCc1ccccc1, C[C](CO)CCc1ccccc1 + [H], 95.6
chloro: CC(Cl)CCc1ccccc1, C[C](Cl)CCc1ccccc1 + [H], 96.3
methyl: CC(C)CCc1ccccc1, C[C](C)CCc1ccccc1 + [H], 96.3
ethyl: CCC(C)CCc1ccccc1, CC[C](C)CCc1ccccc1 + [H], 96.3
tert-butyl: CC(CCc1ccccc1)C(C)(C)C, C[C](CCc1ccccc1)C(C)(C)C + [H], 96.6
benzyl: CC(CCc1ccccc1)Cc1ccccc1, C[C](CCc1ccccc1)Cc1ccccc1 + [H], 96.8
bromo: CC(Br)CCc1ccccc1, C[C](Br)CCc1ccccc1 + [H], 97.2
trifluoromethyl: CC(CCc1ccccc1)C(F)(F)F, C[C](CCc1ccccc1)C(F)(F)F + [H], 98.3
fluoro: CC(F)CCc1ccccc1, C[C](F)CCc1ccccc1 + [H], 98.9
methylsulfonyloxy: CC(CCc1ccccc1)OS(C)(=O)=O, C[C](CCc1ccccc1)OS(C)(=O)=O + [H], 99.6
acetoxy: CC(=O)OC(C)CCc1ccccc1, C[C](CCc1ccccc1)OC(C)=O + [H], 99.6

Hydrolysis of the C(=O)-N bond with O

substituent: molecule, product, reaction enthalpy (kcal/mol)
chloro: CC(=O)CNC(=O)OCCl, CC(=O)CN + O=C(O)OCCl, 8.0
dimethylamino: CC(=O)CNC(=O)OCN(C)C, CC(=O)CN + CN(C)COC(=O)O, 8.3
aminomethyl: CC(=O)CNC(=O)OCCN, CC(=O)CN + NCCOC(=O)O, 8.4
ethyl: CCCOC(=O)NCC(C)=O, CC(=O)CN + CCCOC(=O)O, 8.5
tert-butyl: CC(=O)CNC(=O)OCC(C)(C)C, CC(=O)CN + CC(C)(C)COC(=O)O, 8.6
H: COC(=O)NCC(C)=O, CC(=O)CN + COC(=O)O, 8.7
cyclopropyl: CC(=O)CNC(=O)OCC1CC1, CC(=O)CN + O=C(O)OCC1CC1, 8.8
methylthio: CSCOC(=O)NCC(C)=O, CC(=O)CN + CSCOC(=O)O, 8.9
ethynyl: C#CCOC(=O)NCC(C)=O, C#CCOC(=O)O + CC(=O)CN, 9.3
amino: CC(=O)CNC(=O)OCN, CC(=O)CN + NCOC(=O)O, 9.4
acetyl: CC(=O)CNC(=O)OCC(C)=O, CC(=O)CN + CC(=O)COC(=O)O, 9.6
carboxy: CC(=O)CNC(=O)OCC(=O)O, CC(=O)CN + O=C(O)COC(=O)O, 9.7
formyl: CC(=O)CNC(=O)OCC=O, CC(=O)CN + O=CCOC(=O)O, 9.8
hydroxymethyl: CC(=O)CNC(=O)OCCO, CC(=O)CN + O=C(O)OCCO, 9.8
acetoxy: CC(=O)CNC(=O)OCOC(C)=O, CC(=O)CN + CC(=O)OCOC(=O)O, 10.0
fluoro: CC(=O)CNC(=O)OCF, CC(=O)CN + O=C(O)OCF, 10.0
trifluoromethyl: CC(=O)CNC(=O)OCC(F)(F)F, CC(=O)CN + O=C(O)OCC(F)(F)F, 10.2
cyano: CC(=O)CNC(=O)OCC#N, CC(=O)CN + N#CCOC(=O)O, 10.4
nitro: CC(=O)CNC(=O)OC[N+](=O)[O-], CC(=O)CN + O=C(O)OC[N+](=O)[O-], 11.0
methylsulfonyl: CC(=O)CNC(=O)OCS(C)(=O)=O, CC(=O)CN + CS(=O)(=O)COC(=O)O, 11.1